# Bond dissociation enthalpy by substituent, calculated (isolated molecules, 298.15 K, ±2 kJ/mol)

substituent      molecule                    product                           bond dissociation enthalpy (kJ/mol)
bromo            N#CCNC(=O)C(N)Br            N#CC[NH] + NC(Br)[C]=O            405.7
tert-butyl       CC(C)(C)C(N)C(=O)NCC#N      CC(C)(C)C(N)[C]=O + N#CC[NH]      408.7
H                N#CCNC(=O)CN                N#CC[NH] + NC[C]=O                410.6
methylthio       CSC(N)C(=O)NCC#N            CSC(N)[C]=O + N#CC[NH]            410.8
fluoro           N#CCNC(=O)C(N)F             N#CC[NH] + NC(F)[C]=O             411.5
ethyl            CCC(N)C(=O)NCC#N            CCC(N)[C]=O + N#CC[NH]            411.9
vinyl            C=CC(N)C(=O)NCC#N           C=CC(N)[C]=O + N#CC[NH]           412.4
chloro           N#CCNC(=O)C(N)Cl            N#CC[NH] + NC(Cl)[C]=O            413.4
ethynyl          C#CC(N)C(=O)NCC#N           C#CC(N)[C]=O + N#CC[NH]           413.8
methoxycarbonyl  COC(=O)C(N)C(=O)NCC#N       COC(=O)C(N)[C]=O + N#CC[NH]       416.2
cyano            N#CCNC(=O)C(N)C#N           N#CC[NH] + N#CC(N)[C]=O           416.6
hydroxymethyl    N#CCNC(=O)C(N)CO            N#CC[NH] + NC([C]=O)CO            417.9
benzyl           N#CCNC(=O)C(N)Cc1ccccc1     N#CC[NH] + NC([C]=O)Cc1ccccc1     418.5
amino            N#CCNC(=O)C(N)N             N#CC[NH] + NC(N)[C]=O             418.5
nitro            N#CCNC(=O)C(N)[N+](=O)[O-]  N#CC[NH] + NC([C]=O)[N+](=O)[O-]  421.2
dimethylamino    CN(C)C(N)C(=O)NCC#N         CN(C)C(N)[C]=O + N#CC[NH]         421.4
formyl           N#CCNC(=O)C(N)C=O           N#CC[NH] + NC([C]=O)C=O           425.3
acetyl           CC(=O)C(N)C(=O)NCC#N        CC(=O)C(N)[C]=O + N#CC[NH]        427.3
carboxy          N#CCNC(=O)C(N)C(=O)O        N#CC[NH] + NC([C]=O)C(=O)O        430.7
acetamido        CC(=O)NC(N)C(=O)NCC#N       CC(=O)NC(N)[C]=O + N#CC[NH]       434.1